## Computed reaction enthalpies from bond strengths (isolated molecules, 298.15 K, bond dissociation enthalpies in kJ/mol, ±3 kJ/mol)

CC(=O)c1cnccc1C(C)(C)C + chlorine, ClCl → chloromethane, CCl + CC(=O)c1cnccc1C(C)(C)Cl; broken C-C in CC(=O)c1cnccc1C(C)(C)C 311, Cl-Cl in chlorine, ClCl 242; formed C-Cl in chloromethane, CCl 350, C-Cl in CC(=O)c1cnccc1C(C)(C)Cl 301; ΔH 553 - 651 = -98 kJ/mol